# Reaction thermochemistry (calculated, isolated molecules, 298.15 K, from a machine-learned potential, ±0.03 eV)

reaction	reaction enthalpy (eV)	ΔG (eV)
C=CC(CN)CC(C=C)OC(F)(F)F + [H][H] (hydrogen) = C=CC(CN)CC(CC)OC(F)(F)F	-1.399	-1.019
C=Cc1cc(OC(C)=O)ccc1C(F)(F)F + Cl (hydrogen chloride) = CC(=O)Oc1ccc(C(F)(F)F)c(CCCl)c1	-0.586	-0.122
FC(F)(F)OC1CN1 + ClCl (chlorine) = FC(F)(F)OC1NC1Cl + Cl (hydrogen chloride)	-1.241	-1.218
COC(=O)CC#CCC=O + C (methane) = C#CCC=O + CCC(=O)OC	0.162	0.084
COC1C(=O)NC(=O)C1c1ccc(N)cc1 + ClCl (chlorine) = COC1(Cl)C(=O)NC(=O)C1c1ccc(N)cc1 + Cl (hydrogen chloride)	-1.300	-1.262
CC(C)(C)c1cccc(C(=O)OCS(C)(=O)=O)c1 + C (methane) = CC(C)C (isobutane) + Cc1cccc(C(=O)OCS(C)(=O)=O)c1	0.145	0.007
COC(=O)C(C[SiH3])CC=O + ClCl (chlorine) = COC(=O)C(Cl)(C[SiH3])CC=O + Cl (hydrogen chloride)	-1.176	-1.112
O=[N+]([O-])c1ncns1 + 3 [H][H] (hydrogen) = Nc1ncns1 + 2 O (water)	-5.380	-5.231
BrCC(Br)c1cccs1 + O[N+](=O)[O-] (nitric acid) = O=[N+]([O-])c1ccc(C(Br)CBr)s1 + O (water)	-1.110	-1.039
F[SiH2]OCc1ccco1 + ClCl (chlorine) = F[SiH2]OCc1cc(Cl)co1 + Cl (hydrogen chloride)	-1.110	-1.085
CCc1cscc1C=O + C (methane) = C=O (formaldehyde) + CCc1cscc1C	0.555	0.477
CCCc1cccc(CC)c1 + O[N+](=O)[O-] (nitric acid) = CCCc1cc(CC)ccc1[N+](=O)[O-] + O (water)	-1.269	-1.205